Calculated vibrations (gas phase, harmonic)

C1C[C@H]2NCN[C@@H]3[C@H](CC4CC4)CO[C@]23C1, C13H22N2O:

Frequencies (harmonic, cm-1): 57, 66, 75, 86, 118, 159, 186, 202, 246, 260, 305, 330, 363, 394, 412, 482, 494, 518, 542, 612, 638, 675, 685, 764, 785, 789, 808, 812, 839, 841, 882, 889, 919, 933, 945, 957, 964, 993, 1006, 1014, 1030, 1048, 1056, 1062, 1080, 1085, 1099, 1102, 1114, 1139, 1148, 1161, 1175, 1185, 1205, 1208, 1221, 1228, 1233, 1250, 1256, 1270, 1294, 1299, 1305, 1317, 1337, 1339, 1349, 1359, 1366, 1372, 1392, 1407, 1420, 1435, 1475, 1483, 1488, 1492, 1495, 1500, 1514, 1521, 1523, 1538, 3010, 3020, 3041, 3046, 3050, 3054, 3056, 3060, 3069, 3074, 3076, 3095, 3103, 3113, 3122, 3140, 3142, 3147, 3227, 3240, 3489, 3520
Zero-point energy: 905.1 kJ/mol
Entropy at 298.15 K (vibrations below 60 cm^-1 counted as 60): 494.5 J/(mol K)
Rotational constants (GHz): 0.909, 0.376, 0.359

CC(=O)[C@H]1C[C@@H](O)OC1=O, C6H8O4:

Frequencies (harmonic, cm-1): 76, 111, 144, 167, 180, 247, 354, 414, 462, 505, 541, 588, 652, 684, 706, 792, 798, 891, 904, 960, 984, 1047, 1055, 1078, 1148, 1170, 1201, 1227, 1244, 1321, 1361, 1362, 1402, 1405, 1474, 1483, 1486, 1500, 1761, 1835, 3042, 3086, 3112, 3117, 3146, 3152, 3173, 3665
Zero-point energy: 372.1 kJ/mol
Entropy at 298.15 K (vibrations below 60 cm^-1 counted as 60): 391.6 J/(mol K)
Rotational constants (GHz): 1.908, 1.349, 0.987

CC(=O)[C@H](Oc1cnnnc1)[C@]12CCCC[C@H]1NCSC2, C14H20N4O2S:

Frequencies (harmonic, cm-1): 26, 33, 50, 80, 103, 114, 122, 152, 170, 177, 187, 196, 210, 277, 297, 306, 340, 345, 374, 393, 400, 403, 443, 450, 492, 512, 524, 549, 576, 587, 614, 632, 661, 676, 757, 773, 776, 797, 800, 842, 865, 875, 882, 893, 914, 932, 953, 967, 977, 990, 998, 1002, 1018, 1037, 1051, 1069, 1079, 1090, 1102, 1105, 1146, 1163, 1176, 1189, 1205, 1207, 1251, 1255, 1270, 1278, 1295, 1300, 1313, 1323, 1336, 1354, 1367, 1375, 1379, 1389, 1391, 1396, 1403, 1406, 1423, 1467, 1469, 1480, 1482, 1491, 1495, 1499, 1502, 1513, 1578, 1604, 1766, 2996, 3015, 3022, 3034, 3038, 3046, 3063, 3068, 3075, 3080, 3083, 3091, 3099, 3112, 3120, 3131, 3167, 3192, 3204, 3536
Zero-point energy: 891.9 kJ/mol
Entropy at 298.15 K (vibrations below 60 cm^-1 counted as 60): 583.5 J/(mol K)
Rotational constants (GHz): 0.502, 0.210, 0.185

CC(=O)[C@H](Oc1cnnnc1)[C@@]12CCCC[C@@H]1NCSC2, C14H20N4O2S:

Frequencies (harmonic, cm-1): 30, 40, 56, 84, 100, 115, 132, 138, 143, 164, 190, 194, 230, 244, 258, 287, 339, 339, 352, 385, 394, 410, 429, 473, 501, 525, 528, 559, 580, 603, 612, 657, 664, 689, 743, 776, 777, 793, 808, 820, 852, 874, 884, 894, 916, 924, 951, 955, 965, 983, 1000, 1018, 1023, 1035, 1064, 1070, 1073, 1094, 1102, 1116, 1136, 1158, 1168, 1178, 1204, 1226, 1240, 1256, 1260, 1288, 1297, 1314, 1318, 1323, 1328, 1349, 1366, 1376, 1382, 1386, 1390, 1399, 1403, 1409, 1424, 1467, 1471, 1483, 1487, 1492, 1496, 1498, 1507, 1514, 1577, 1604, 1766, 3013, 3020, 3028, 3035, 3043, 3054, 3062, 3074, 3082, 3085, 3087, 3093, 3097, 3113, 3125, 3127, 3175, 3194, 3199, 3535
Zero-point energy: 892.0 kJ/mol
Entropy at 298.15 K (vibrations below 60 cm^-1 counted as 60): 587.5 J/(mol K)
Rotational constants (GHz): 0.512, 0.201, 0.177

CC(=O)c1ccc(C(F)(F)F)s1, C7H5F3OS:

Frequencies (harmonic, cm-1): 12, 65, 86, 112, 124, 185, 202, 268, 354, 378, 390, 487, 490, 546, 572, 609, 616, 645, 696, 756, 773, 830, 918, 943, 1030, 1047, 1062, 1093, 1186, 1202, 1256, 1300, 1325, 1370, 1398, 1477, 1486, 1516, 1584, 1738, 3049, 3122, 3169, 3223, 3241
Zero-point energy: 286.7 kJ/mol
Entropy at 298.15 K (vibrations below 60 cm^-1 counted as 60): 444.6 J/(mol K)
Rotational constants (GHz): 2.174, 0.441, 0.393

C=C/C=C(/C(=O)C#CC)C(C)(C)C, C12H16O:

Frequencies (harmonic, cm-1): 13, 16, 68, 69, 108, 144, 172, 180, 219, 236, 242, 273, 278, 306, 336, 363, 366, 390, 420, 433, 439, 509, 540, 623, 682, 717, 773, 811, 883, 935, 950, 953, 957, 965, 986, 1021, 1040, 1052, 1058, 1059, 1078, 1186, 1243, 1244, 1260, 1304, 1338, 1394, 1397, 1408, 1417, 1428, 1462, 1484, 1487, 1491, 1504, 1504, 1511, 1522, 1540, 1617, 1670, 1686, 2289, 3031, 3032, 3036, 3050, 3098, 3099, 3108, 3121, 3126, 3130, 3142, 3147, 3160, 3161, 3239, 3266
Zero-point energy: 645.9 kJ/mol
Entropy at 298.15 K (vibrations below 60 cm^-1 counted as 60): 513.5 J/(mol K)
Rotational constants (GHz): 0.940, 0.559, 0.381